Conformers (calculated, gas phase, atoms numbered as in the SMILES, hydrogens last, ±0.4 kJ/mol)

COC(C)(OC)[Si](C)(C)C:

| conformer | shape | ΔE (kJ/mol) |
| --- | --- | --- |
| 1 | C1-O2-C3-C4 179°; O2-C3-O5-C6 -63°; O2-C3-Si7-C8 -79° | 0.00 |
| 2 | C1-O2-C3-C4 24°; O2-C3-O5-C6 55°; O2-C3-Si7-C8 176° | 14.67 |
| 3 | C1-O2-C3-C4 -57°; O2-C3-O5-C6 -162°; O2-C3-Si7-C8 -176° | 16.22 |
| 4 | C1-O2-C3-C4 52°; O2-C3-O5-C6 -63°; O2-C3-Si7-C8 -40° | 17.15 |

CC(=O)CCC=C=COC(C)=O:

| conformer | shape | ΔE (kJ/mol) |
| --- | --- | --- |
| 1 | C1-C2-C4-C5 161°; C2-C4-C5-C6 -70°; C4-C5-C6-C7 7°; C7-C8-O9-C10 -142°; C8-O9-C10-C11 -180° | 0.00 |
| 2 | C1-C2-C4-C5 175°; C2-C4-C5-C6 179°; C4-C5-C6-C7 0°; C7-C8-O9-C10 180°; C8-O9-C10-C11 -179° | 4.69 |
| 3 | C1-C2-C4-C5 -175°; C2-C4-C5-C6 -179°; C4-C5-C6-C7 1°; C7-C8-O9-C10 178°; C8-O9-C10-C11 180° | 4.72 |
| 4 | C1-C2-C4-C5 171°; C2-C4-C5-C6 -67°; C4-C5-C6-C7 -111°; C7-C8-O9-C10 -179°; C8-O9-C10-C11 -180° | 5.90 |
| 5 | C1-C2-C4-C5 51°; C2-C4-C5-C6 60°; C4-C5-C6-C7 -114°; C7-C8-O9-C10 179°; C8-O9-C10-C11 179° | 9.43 |

CC(=O)[C@H]1CC[C@H]2[C@H]1CNC[C@H]2O[C@H]1CC[C@H]2NCCC[C@H]21:

| conformer | shape | ΔE (kJ/mol) |
| --- | --- | --- |
| 1 | C1-C2-C4-C5 148°; C11-C12-O13-C14 -69°; C12-O13-C14-C15 107°; C6 on C7 equatorial; C4 on C8 equatorial; O13 on C12 axial; C16 on C17 axial; C14 on C22 equatorial | 0.00 |
| 2 | C1-C2-C4-C5 149°; C11-C12-O13-C14 -135°; C12-O13-C14-C15 79°; C6 on C7 equatorial; C4 on C8 equatorial; O13 on C12 axial; C16 on C17 axial; C14 on C22 equatorial | 0.18 |
| 3 | C1-C2-C4-C5 149°; C11-C12-O13-C14 -79°; C12-O13-C14-C15 166° | 8.26 |
| 4 | C1-C2-C4-C5 -35°; C11-C12-O13-C14 -129°; C12-O13-C14-C15 78°; C6 on C7 equatorial; C4 on C8 equatorial; O13 on C12 axial; C16 on C17 axial; C14 on C22 equatorial | 12.13 |
| 5 | C1-C2-C4-C5 -11°; C11-C12-O13-C14 -80°; C12-O13-C14-C15 95°; C6 on C7 equatorial; C4 on C8 equatorial; O13 on C12 axial; C16 on C17 axial; C14 on C22 equatorial | 12.66 |

CC(=O)[C@H]1CC[C@H]2[C@H]1CNC[C@H]2O[C@H]1CC[C@@H]2NCCC[C@@H]21:

| conformer | shape | ΔE (kJ/mol) |
| --- | --- | --- |
| 1 | C1-C2-C4-C5 149°; C11-C12-O13-C14 -74°; C12-O13-C14-C15 97°; C6 on C7 equatorial; C4 on C8 equatorial; O13 on C12 axial; C16 on C17 equatorial; C14 on C22 axial | 0.00 |
| 2 | C1-C2-C4-C5 -44°; C11-C12-O13-C14 -67°; C12-O13-C14-C15 93°; C6 on C7 equatorial; C4 on C8 equatorial; O13 on C12 axial; C16 on C17 equatorial; C14 on C22 axial | 5.21 |
| 3 | C1-C2-C4-C5 149°; C11-C12-O13-C14 -97°; C12-O13-C14-C15 77° | 10.02 |
| 4 | C1-C2-C4-C5 149°; C11-C12-O13-C14 -70°; C12-O13-C14-C15 104° | 10.52 |
| 5 | C1-C2-C4-C5 -43°; C11-C12-O13-C14 -88°; C12-O13-C14-C15 163°; C6 on C7 equatorial; C4 on C8 equatorial; O13 on C12 axial; C16 on C17 axial; C14 on C22 equatorial | 17.15 |

C=CC([S@](C)=O)[S@](C)=O:

| conformer | shape | ΔE (kJ/mol) |
| --- | --- | --- |
| 1 | C1-C2-C3-S4 86°; C2-C3-S4-C5 46°; C2-C3-S7-C8 63° | 0.00 |
| 2 | C1-C2-C3-S4 124°; C2-C3-S4-C5 -74°; C2-C3-S7-C8 156° | 4.34 |
| 3 | C1-C2-C3-S4 143°; C2-C3-S4-C5 179°; C2-C3-S7-C8 -63° | 6.79 |
| 4 | C1-C2-C3-S4 118°; C2-C3-S4-C5 -64°; C2-C3-S7-C8 72° | 7.19 |
| 5 | C1-C2-C3-S4 -95°; C2-C3-S4-C5 56°; C2-C3-S7-C8 57° | 8.87 |

19
C=CC([S@](C)=O)[S@](C)=O conformer 1, 0.00 kJ/mol
C 1.5584 1.0923 -1.2158
C 0.7463 0.1753 -0.6884
C -0.0653 0.4276 0.5258
S -1.7020 1.2235 0.1709
C -2.2089 0.1844 -1.1975
O -1.3695 2.5493 -0.3952
S -0.3700 -1.0715 1.5212
C 1.3516 -1.3923 1.9188
O -0.7947 -2.1328 0.5743
H 2.1037 0.8908 -2.1264
H 1.6801 2.0652 -0.7606
H 0.6051 -0.7883 -1.1637
H 0.3872 1.1665 1.1918
H -2.2040 -0.8570 -0.8782
H -3.2110 0.5100 -1.4644
H -1.5251 0.3543 -2.0259
H 1.9223 -1.4998 0.9998
H 1.7359 -0.5768 2.5292
H 1.3601 -2.3206 2.4844

19
C=CC([S@](C)=O)[S@](C)=O conformer 2, 4.34 kJ/mol
C 2.5040 -0.5038 0.2784
C 1.6086 0.1919 -0.4203
C 0.1410 0.0108 -0.2653
S -0.6475 1.6094 0.1507
C -0.0727 1.6667 1.8498
O -2.1123 1.3831 0.2160
S -0.5543 -0.5486 -1.8917
C -2.0138 -1.3417 -1.2217
O 0.3406 -1.6289 -2.3607
H 2.1979 -1.2499 0.9992
H 3.5633 -0.3539 0.1323
H 1.9336 0.9189 -1.1557
H -0.1117 -0.7292 0.4975
H -0.4805 2.5804 2.2748
H 1.0142 1.6892 1.8686
H -0.4627 0.7995 2.3793
H -2.5597 -1.7409 -2.0730
H -1.6867 -2.1532 -0.5737
H -2.6014 -0.5999 -0.6845

19
C=CC([S@](C)=O)[S@](C)=O conformer 3, 6.79 kJ/mol
C 0.7595 2.6139 -1.1057
C 0.7239 1.2857 -1.0049
C -0.3771 0.5441 -0.3152
S -0.6797 -0.9919 -1.2624
C -1.9769 -1.7364 -0.2725
O 0.5240 -1.8493 -1.1389
S 0.0050 0.4743 1.4884
C 1.5214 -0.4882 1.4399
O -1.0112 -0.3588 2.1700
H 1.5861 3.1131 -1.5891
H -0.0347 3.2316 -0.7078
H 1.5308 0.6783 -1.3978
H -1.3152 1.1045 -0.3476
H -2.3040 -2.6013 -0.8447
H -1.5896 -2.0176 0.7000
H -2.7947 -1.0265 -0.1635
H 2.2760 0.0577 0.8776
H 1.3322 -1.4590 0.9934
H 1.8244 -0.5742 2.4807

19
C=CC([S@](C)=O)[S@](C)=O conformer 4, 7.19 kJ/mol
C -1.0463 0.8387 -1.6041
C -0.2962 0.9952 -0.5121
C 0.2149 -0.1385 0.2954
S 2.0487 -0.2367 0.3497
C 2.2662 -0.5342 -1.4079
O 2.3450 -1.5165 1.0302
S -0.2962 0.0414 2.0622
C -2.0285 -0.3357 1.7665
O -0.2138 1.4883 2.3642
H -1.4098 1.6934 -2.1556
H -1.3147 -0.1435 -1.9712
H -0.0495 1.9839 -0.1451
H -0.1174 -1.1198 -0.0527
H 1.9586 0.3410 -1.9747
H 3.3278 -0.7233 -1.5457
H 1.6891 -1.4132 -1.6907
H -2.4253 0.3298 1.0027
H -2.5331 -0.1698 2.7150
H -2.1195 -1.3805 1.4737

Oc1ccnc(O)c1:

| conformer | shape | ΔE (kJ/mol) |
| --- | --- | --- |
| 1 | H9-O1-C2-C3 -180°; N5-C6-O7-H12 0° | 0.00 |
| 2 | H9-O1-C2-C3 0°; N5-C6-O7-H12 0° | 0.94 |
| 3 | H9-O1-C2-C3 1°; N5-C6-O7-H12 180° | 21.47 |

13
Oc1ccnc(O)c1 conformer 1, 0.00 kJ/mol
O 1.9641 1.0101 1.1898
C 0.8514 0.4860 0.6257
C -0.3318 0.5279 1.3664
C -1.4658 -0.0045 0.7910
N -1.5038 -0.5588 -0.4312
C -0.3670 -0.5827 -1.1027
O -0.3838 -1.1364 -2.3321
C 0.8464 -0.0786 -0.6364
H 2.7000 0.9218 0.5793
H -0.3453 0.9646 2.3522
H -2.4037 0.0073 1.3290
H -1.2931 -1.4199 -2.4795
H 1.7326 -0.1368 -1.2516

13
Oc1ccnc(O)c1 conformer 2, 0.94 kJ/mol
O -0.4871 -1.9175 -1.5178
C -0.2574 -0.9203 -0.6315
C -0.6156 -1.0128 0.7160
C -0.3325 0.0648 1.5325
N 0.2620 1.1880 1.1117
C 0.5861 1.2409 -0.1714
O 1.1855 2.3668 -0.6067
C 0.3561 0.2268 -1.0966
H -0.9091 -2.6506 -1.0646
H -1.0991 -1.8947 1.1119
H -0.5930 0.0340 2.5817
H 1.2576 2.9408 0.1641
H 0.6465 0.3340 -2.1293

13
Oc1ccnc(O)c1 conformer 3, 21.47 kJ/mol
O -1.9945 -0.7139 -1.1090
C -0.9418 -0.2287 -0.4086
C -1.0728 0.7335 0.5908
C 0.0805 1.1472 1.2346
N 1.3060 0.6900 0.9640
C 1.3975 -0.2216 0.0105
O 2.6572 -0.6543 -0.2278
C 0.3145 -0.7225 -0.7120
H -2.7977 -0.2821 -0.8095
H -2.0366 1.1423 0.8598
H 0.0209 1.8915 2.0176
H 2.6340 -1.3130 -0.9254
H 0.4329 -1.4685 -1.4850